# Electron affinities of radicals, calculated (gas phase, 298.15 K, from a machine-learned potential, ±2 kJ/mol)

| radical | anion | electron affinity (kJ/mol) |
| --- | --- | --- |
| COC(=O)[CH]C(=O)C=CC[N+](=O)[O-] | COC(=O)[CH-]C(=O)C=CC[N+](=O)[O-] | 319.9 |
| COC(=O)[CH]C=CC(=O)CBr | COC(=O)[CH-]C=CC(=O)CBr | 268.2 |
| COC(=O)CC=CC(=O)[CH]Br | COC(=O)CC=CC(=O)[CH-]Br | 226.2 |
| COC(=O)[CH]C=CC(=O)CC#N | COC(=O)[CH-]C=CC(=O)CC#N | 283.5 |
| COC(=O)CC=CC(=O)[CH]C#N | COC(=O)CC=CC(=O)[CH-]C#N | 296.2 |
| COC(=O)[CH]C=CC(=O)CC(=O)OC | COC(=O)[CH-]C=CC(=O)CC(=O)OC | 257.5 |
| COC(=O)[CH]C(=O)C=CCC(=O)OC | COC(=O)[CH-]C(=O)C=CCC(=O)OC | 284.8 |
| COC(=O)[CH]C=CC(=O)CC(C)(C)C | COC(=O)[CH-]C=CC(=O)CC(C)(C)C | 250.5 |
| COC(=O)CC=CC(=O)[CH]C(C)(C)C | COC(=O)CC=CC(=O)[CH-]C(C)(C)C | 208.1 |
| COC(=O)[CH]C=CC(=O)CC(C)=O | COC(=O)[CH-]C=CC(=O)CC(C)=O | 269.8 |
| COC(=O)CC=CC(=O)[CH]C(C)=O | COC(=O)CC=CC(=O)[CH-]C(C)=O | 283.7 |
| [CH2]C(=O)CC(=O)C=CCC(=O)OC | [CH2-]C(=O)CC(=O)C=CCC(=O)OC | 230.6 |
| COC(=O)[CH]C=CC(=O)CC(F)(F)F | COC(=O)[CH-]C=CC(=O)CC(F)(F)F | 269.9 |
| COC(=O)CC=CC(=O)[CH]C(F)(F)F | COC(=O)CC=CC(=O)[CH-]C(F)(F)F | 285.6 |
| COC(=O)[CH]C=CC(=O)CC(N)=O | COC(=O)[CH-]C=CC(=O)CC(N)=O | 282.1 |
| COC(=O)CC=CC(=O)[CH]C(N)=O | COC(=O)CC=CC(=O)[CH-]C(N)=O | 291.0 |
| COC(=O)CC=CC(=O)CC([NH])=O | COC(=O)CC=CC(=O)CC([NH-])=O | 322.5 |